**Computed bond dissociation enthalpy by substituent (isolated molecules, 298.15 K, ±0.6 kcal/mol)**

| substituent | molecule | product | bond dissociation enthalpy (kcal/mol) |
| --- | --- | --- | --- |
| tert-butyl | COC(=O)c1ccc(C(C)(C)C)s1 | COC(=O)c1c[c]c(C(C)(C)C)s1 + [H] | 115.1 |
| aminomethyl | COC(=O)c1ccc(CN)s1 | COC(=O)c1c[c]c(CN)s1 + [H] | 115.7 |
| ethyl | CCc1ccc(C(=O)OC)s1 | CCc1[c]cc(C(=O)OC)s1 + [H] | 115.7 |
| dimethylamino | COC(=O)c1ccc(N(C)C)s1 | COC(=O)c1c[c]c(N(C)C)s1 + [H] | 115.8 |
| benzyl | COC(=O)c1ccc(Cc2ccccc2)s1 | COC(=O)c1c[c]c(Cc2ccccc2)s1 + [H] | 115.9 |
| H | COC(=O)c1cccs1 | COC(=O)c1c[c]cs1 + [H] | 115.9 |
| methoxy | COC(=O)c1ccc(OC)s1 | COC(=O)c1c[c]c(OC)s1 + [H] | 116.4 |
| amino | COC(=O)c1ccc(N)s1 | COC(=O)c1c[c]c(N)s1 + [H] | 116.4 |
| methylthio | COC(=O)c1ccc(SC)s1 | COC(=O)c1c[c]c(SC)s1 + [H] | 116.5 |
| ethynyl | C#Cc1ccc(C(=O)OC)s1 | C#Cc1[c]cc(C(=O)OC)s1 + [H] | 116.9 |
| carboxy | COC(=O)c1ccc(C(=O)O)s1 | COC(=O)c1c[c]c(C(=O)O)s1 + [H] | 117.1 |
| fluoro | COC(=O)c1ccc(F)s1 | COC(=O)c1c[c]c(F)s1 + [H] | 118.1 |
| nitro | COC(=O)c1ccc([N+](=O)[O-])s1 | COC(=O)c1c[c]c([N+](=O)[O-])s1 + [H] | 118.7 |

| substituent | molecule | product | bond dissociation enthalpy (kcal/mol) |
| --- | --- | --- | --- |
| 2-furyl | CC(=O)OC(CC#N)c1ccco1 | CC([O])=O + N#CC[CH]c1ccco1 | 73.8 |
| carboxy | CC(=O)OC(CC#N)C(=O)O | CC([O])=O + N#CC[CH]C(=O)O | 81.1 |
| dimethylamino | CC(=O)OC(CC#N)N(C)C | CC([O])=O + CN(C)[CH]CC#N | 85.3 |
| methylsulfonyl | CC(=O)OC(CC#N)S(C)(=O)=O | CC([O])=O + CS(=O)(=O)[CH]CC#N | 88.3 |
| cyclopropyl | CC(=O)OC(CC#N)C1CC1 | CC([O])=O + N#CC[CH]C1CC1 | 88.8 |
| H | CC(=O)OCCC#N | CC([O])=O + [CH2]CC#N | 89.2 |
| methyl | CC(=O)OC(C)CC#N | CC([O])=O + C[CH]CC#N | 90.7 |
| benzyl | CC(=O)OC(CC#N)Cc1ccccc1 | CC([O])=O + N#CC[CH]Cc1ccccc1 | 91.2 |